Calculated isomers of C8H14 (isolated molecules, 298.15 K, ±1.5 kJ/mol)

isomer          relative enthalpy (kJ/mol)
C=C/C=C/CC(C)C  0.0
CCC/C=C\C1CC1   49.6
CC/C=C/CC1CC1   50.5